## Reaction thermochemistry (calculated, gas phase, 298.15 K, ±0.03 eV)

| reaction | heat of reaction (eV) |
| --- | --- |
| CC(=O)OCNC(=O)CC(C)C + C → CC + CC(C)CC(=O)NCOC=O | 0.460 |
| CC(=O)OCNC(=O)CC(C)C + O → CC(=O)OCN + CC(C)CC(=O)O | 0.219 |
| CC(=O)OCNC(=O)CC(C)C + O → CC(=O)O + CC(C)CC(=O)NCO | 0.119 |
| CC(=O)OCNC(=O)CC(C)C + ClCl → CC(=O)OCNC(=O)CC(C)(C)Cl + Cl | -1.434 |
| CC(C)N1CCOC(CN)C1 + C → CC1CN(C(C)C)CCO1 + CN | 0.209 |
| CC(C)N1CCOC(CN)C1 + ClCl → CC(C)(Cl)N1CCOC(CN)C1 + Cl | -1.592 |
| CC(C)N1CCOC(CN)C1 + ClCl → CC(C)N1CC(CN)OCC1Cl + Cl | -1.528 |
| CC(=O)OC1CCN(C(=O)O)CC1 + ClCl → O=C(CCl)OC1CCN(C(=O)O)CC1 + Cl | -0.998 |
| CC(=O)OC1CCN(C(=O)O)CC1 + ClCl → CC(=O)OC1CCN(C(=O)O)CC1Cl + Cl | -1.292 |
| CC(=O)OC1CCN(C(=O)O)CC1 + O → CC(=O)O + O=C(O)N1CCC(O)CC1 | 0.173 |
| CC(=O)OC1CCN(C(=O)O)CC1 + CO → COC(=O)N1CCC(OC(C)=O)CC1 + O | -0.173 |
| CSCCCSC + OO → CSCCCS(C)=O + O | -2.300 |
| CSCCCSC + ClCl → CSCC(Cl)CSC + Cl | -1.315 |
| CSCCCSC + C → 2 CCSC | 0.147 |
| CSCCCSC + ClCl → CSCCCSCCl + Cl | -1.186 |
| COC(=O)c1nc(C(N)=O)c[nH]1 + O → COC(=O)c1nc(C(=O)O)c[nH]1 + N | 0.179 |
| COC(=O)c1nc(C(N)=O)c[nH]1 + ClCl → NC(=O)c1c[nH]c(C(=O)OCCl)n1 + Cl | -1.188 |
| COC(=O)c1nc(C(N)=O)c[nH]1 + ClCl → COC(=O)c1nc(C(N)=O)c(Cl)[nH]1 + Cl | -1.032 |
| COC(=O)c1nc(C(N)=O)c[nH]1 + O → CO + NC(=O)c1c[nH]c(C(=O)O)n1 | 0.197 |
| CC(C)(C)CCc1ccccc1 + O[N+](=O)[O-] → CC(C)(C)CCc1ccc([N+](=O)[O-])cc1 + O | -1.357 |
| CC(C)(C)CCc1ccccc1 + ClCl → CC(C)(C)C(Cl)Cc1ccccc1 + Cl | -1.327 |
| CC(C)(C)CCc1ccccc1 + ClCl → CC(C)(C)CCc1ccc(Cl)cc1 + Cl | -1.282 |
| CC(C)(C)CCc1ccccc1 + C → CCC(C)(C)C + Cc1ccccc1 | 0.135 |
| NC1NCCC1C=NO + C → C=NO + CC1CCNC1N | 0.327 |
| NC1NCCC1C=NO + ClCl → NC1(Cl)NCCC1C=NO + Cl | -1.680 |
| NC1NCCC1C=NO + ClCl → NC1NC(Cl)CC1C=NO + Cl | -1.585 |
| CSc1nc(NC(C)=O)co1 + OO → CC(=O)Nc1coc(S(C)=O)n1 + O | -1.863 |
| CSc1nc(NC(C)=O)co1 + ClCl → CSc1nc(NC(=O)CCl)co1 + Cl | -1.144 |
| CSc1nc(NC(C)=O)co1 + ClCl → CSc1nc(NC(C)=O)c(Cl)o1 + Cl | -0.895 |
| CSc1nc(NC(C)=O)co1 + O[N+](=O)[O-] → CSc1nc(NC(C)=O)c([N+](=O)[O-])o1 + O | -0.987 |
| CC(=O)OCPc1ccc(F)cc1 + ClCl → CC(=O)OC(Cl)Pc1ccc(F)cc1 + Cl | -1.190 |
| CC(=O)OCPc1ccc(F)cc1 + O[N+](=O)[O-] → CC(=O)OCPc1ccc(F)c([N+](=O)[O-])c1 + O | -1.011 |
| CC(=O)OCPc1ccc(F)cc1 + O[N+](=O)[O-] → CC(=O)OCPc1ccc(F)cc1[N+](=O)[O-] + O | -1.136 |
| CC(=O)OCPc1ccc(F)cc1 + C → CC + O=COCPc1ccc(F)cc1 | 0.473 |
| C#Cc1cnc(C(C)C)nc1 + ClCl → C#Cc1cnc(C(C)CCl)nc1 + Cl | -1.250 |
| C#Cc1cnc(C(C)C)nc1 + ClCl → C#Cc1cnc(C(C)(C)Cl)nc1 + Cl | -1.296 |
| C#Cc1cnc(C(C)C)nc1 + O[N+](=O)[O-] → C#Cc1cnc(C(C)C)nc1[N+](=O)[O-] + O | -1.034 |
| C#Cc1cnc(C(C)C)nc1 + C → C#Cc1cnc(CC)nc1 + CC | 0.181 |
| N=C=NCC1CC1 + ClCl → N=C=NCC1CC1Cl + Cl | -1.222 |
| N=C=NCC1CC1 + C → CC1CC1 + CN=C=N | 0.205 |
| N=C=NCC1CC1 + [H][H] → CCCCN=C=N | -1.565 |
| N=C=NCC1CC1 + ClCl → N=C=NCC1(Cl)CC1 + Cl | -1.301 |